Relaxed molecules, computed positions (Å). Atoms in no particular order

H1: at (1.028, 0.482, 1.661)
H2: at (-0.860, -0.673, -2.122)
C3: at (-0.651, -0.077, 2.775)
N4: at (-2.050, 1.073, 0.366)
H5: at (-2.405, 1.761, -0.283)
H6: at (-0.226, -0.944, 3.314)
H7: at (-0.608, 2.276, 1.401)
S8: at (2.448, -0.877, -0.745)
H9: at (3.401, -0.527, -2.965)
H10: at (-1.046, -1.323, 0.361)
C11: at (0.204, -0.704, -1.941)
C12: at (-0.015, -1.061, 0.594)
C13: at (-0.015, 0.223, 1.442)
H14: at (0.414, -1.879, 1.178)
C15: at (0.727, -0.902, -0.693)
H16: at (0.988, -0.379, -3.990)
O17: at (-1.565, 0.549, 3.259)
C18: at (-0.678, 1.403, 0.745)
H19: at (-2.640, 1.105, 1.187)
H20: at (-0.117, 1.623, -0.162)
C21: at (1.200, -0.538, -2.944)
C22: at (2.465, -0.608, -2.438)

Bonds of each atom but hydrogen, with their lengths:
C3: H6 1.106, C13 1.507, O17 1.209
N4: H5 1.010, C18 1.461, H19 1.012
S8: C15 1.722, C22 1.714
C11: H2 1.080, C15 1.368, C21 1.423
C12: H10 1.089, C13 1.539, H14 1.093, C15 1.494
C13: H1 1.097, C3 1.507, C12 1.539, C18 1.522
C15: S8 1.722, C11 1.368, C12 1.494
O17: C3 1.209
C18: N4 1.461, H7 1.094, C13 1.522, H20 1.089
C21: C11 1.423, H16 1.079, C22 1.364
C22: S8 1.714, H9 1.077, C21 1.364

Double bond: C3=O17
Aromatic bonds: S8:C15, S8:C22, C11:C15, C11:C21, C21:C22

SMILES: NC[C@@H](C=O)Cc1cccs1

Atoms in the order of the SMILES: N4, C18, C13, C3, O17, C12, C15, C11, C21, C22, S8


H1: at (0.293, -1.778, -2.141)
F2: at (0.196, -2.259, 1.572)
H3: at (1.049, 0.137, 0.483)
C4: at (1.075, -2.781, 0.707)
C5: at (0.356, 2.583, 1.009)
H6: at (-0.748, -2.371, -0.835)
C7: at (0.161, 0.442, -0.073)
C8: at (0.041, -1.666, -1.090)
F9: at (0.625, -4.004, 0.404)
H10: at (-2.385, 1.629, -0.356)
H11: at (-1.372, 2.167, -1.673)
H12: at (1.228, 2.209, 1.528)
O13: at (1.248, -2.018, -0.377)
H14: at (-1.768, 3.292, -0.360)
F15: at (2.238, -2.909, 1.321)
N16: at (-0.438, -0.340, -0.878)
C17: at (-0.317, 1.808, 0.149)
C18: at (-1.530, 2.259, -0.600)
H19: at (0.050, 3.599, 1.211)

Bonds of each atom but hydrogen, with their lengths:
F2: C4 1.339
C4: F2 1.339, F9 1.338, O13 1.337, F15 1.321
C5: H12 1.081, C17 1.339, H19 1.080
C7: H3 1.091, N16 1.272, C17 1.464
C8: H1 1.087, H6 1.088, O13 1.445, N16 1.426
F9: C4 1.338
O13: C4 1.337, C8 1.445
F15: C4 1.321
N16: C7 1.272, C8 1.426
C17: C5 1.339, C7 1.464, C18 1.495
C18: H10 1.090, H11 1.088, H14 1.087, C17 1.495

Double bonds: C5=C17, C7=N16

SMILES: C=C(C)/C=N/COC(F)(F)F

Atoms in the order of the SMILES: C5, C17, C18, C7, N16, C8, O13, C4, F2, F15, F9